## Reaction thermochemistry, calculated (gas phase, 298.15 K, machine-learned potential, ±3 kJ/mol)

reaction: heat of reaction (kJ/mol)
- CC(=O)c1cc(Cl)n[nH]1 + C → CC=O + Cc1cc(Cl)n[nH]1: 44
- CC(=O)c1cc(Cl)n[nH]1 + NO → CC(=NO)c1cc(Cl)n[nH]1 + O: -48
- CC(Oc1ccccc1)OS(C)(=O)=O + O → CC(O)Oc1ccccc1 + CS(=O)(=O)O: 8
- CC(Oc1ccccc1)OS(C)(=O)=O + O[N+](=O)[O-] → CC(Oc1ccc([N+](=O)[O-])cc1)OS(C)(=O)=O + O: -129
- O=Cc1cccc(CCCc2cnc3nccnc3c2)c1 + ClCl → O=Cc1cccc(CCCc2cnc3nccnc3c2Cl)c1 + Cl: -122
- O=Cc1cccc(CCCc2cnc3nccnc3c2)c1 + O → OC(O)c1cccc(CCCc2cnc3nccnc3c2)c1: -20
- CN(CBr)C(=O)CB(O)O + N → CN(CN)C(=O)CB(O)O + Br: 14
- CN(CBr)C(=O)CB(O)O + C → CB(O)O + CC(=O)N(C)CBr: 28